Isomers, computed (isolated molecules, 298.15 K, from a machine-learned potential, ±0.4 kcal/mol)

**C9H12N2O2**

isomer,ΔH relative to the lowest isomer listed (kcal/mol)
CN(C)Cc1cccc([N+](=O)[O-])c1,83.7
CN(C)c1cccc(C[N+](=O)[O-])c1,81.9
NCCCc1cccc([N+](=O)[O-])c1,72.9
NCc1cccc(CC[N+](=O)[O-])c1,72.2
COc1cccc(NC(=O)CN)c1,11.8
COCC(=O)Nc1cccc(N)c1,11.2
COCNc1cccc(C(N)=O)c1,10.8
NCc1cccc(NC(=O)CO)c1,7.4
NCC(=O)Nc1cccc(CO)c1,6.3
NCOC(=O)c1cccc(CN)c1,4.4
NCCC(=O)Nc1cccc(O)c1,0.4
Nc1cccc(NC(=O)CCO)c1,0.0

**C10H17N7O4**

isomer,ΔH relative to the lowest isomer listed (kcal/mol)
NC(=O)n1nnc(O[C@H]2CCCC[C@H](N)N(C(=O)O)C2)n1,1.0
NC(=O)n1nnc(O[C@H]2CCCC[C@@H](N)N(C(=O)O)C2)n1,0.0

**C16H23N3O2S2**

isomer,ΔH relative to the lowest isomer listed (kcal/mol)
O=S(=O)(c1nnc2c(n1)CCCCC2)[C@]12CCCC[C@@H]1CCS2,2.7
O=S(=O)(c1nnc2c(n1)CCCCC2)[C@]12CCCC[C@H]1CCS2,0.0

**C10H8N2**

isomer,ΔH relative to the lowest isomer listed (kcal/mol)
C#CCc1ccnc(C#CC)n1,85.0
C#Cc1cc2cccc(N)c2[nH]1,37.8
C#Cc1cccc2cc(N)[nH]c12,36.2
c1cncc(-c2ccncc2)c1,11.2
c1ccc(-c2ccncc2)nc1,9.5
c1ccc(-c2ccncn2)cc1,6.6
Cc1cccc2cc(C#N)[nH]c12,3.8
Cc1cc2cccc(C#N)c2[nH]1,0.0